Computed bond dissociation enthalpy by substituent (isolated molecules, 298.15 K, from a machine-learned potential, ±0.6 kcal/mol)

{"substituent": "acetamido", "molecule": "CCC1CC(=O)N(NC(C)=O)C1", "product": "CCC1[CH]C(=O)N(NC(C)=O)C1 + [H]", "bond_dissociation_enthalpy_kcal_per_mol": 95.4}
{"substituent": "vinyl", "molecule": "C=CN1CC(CC)CC1=O", "product": "C=CN1CC(CC)[CH]C1=O + [H]", "bond_dissociation_enthalpy_kcal_per_mol": 94.6}
{"substituent": "ethyl", "molecule": "CCC1CC(=O)N(CC)C1", "product": "CCC1[CH]C(=O)N(CC)C1 + [H]", "bond_dissociation_enthalpy_kcal_per_mol": 95.5}
{"substituent": "carboxy", "molecule": "CCC1CC(=O)N(C(=O)O)C1", "product": "CCC1[CH]C(=O)N(C(=O)O)C1 + [H]", "bond_dissociation_enthalpy_kcal_per_mol": 94.5}
{"substituent": "tert-butyl", "molecule": "CCC1CC(=O)N(C(C)(C)C)C1", "product": "CCC1[CH]C(=O)N(C(C)(C)C)C1 + [H]", "bond_dissociation_enthalpy_kcal_per_mol": 95.2}
{"substituent": "methoxycarbonyl", "molecule": "CCC1CC(=O)N(C(=O)OC)C1", "product": "CCC1[CH]C(=O)N(C(=O)OC)C1 + [H]", "bond_dissociation_enthalpy_kcal_per_mol": 96.6}
{"substituent": "cyano", "molecule": "CCC1CC(=O)N(C#N)C1", "product": "CCC1[CH]C(=O)N(C#N)C1 + [H]", "bond_dissociation_enthalpy_kcal_per_mol": 95.2}
{"substituent": "hydroxymethyl", "molecule": "CCC1CC(=O)N(CO)C1", "product": "CCC1[CH]C(=O)N(CO)C1 + [H]", "bond_dissociation_enthalpy_kcal_per_mol": 95.1}
{"substituent": "mercapto", "molecule": "CCC1CC(=O)N(S)C1", "product": "CCC1[CH]C(=O)N(S)C1 + [H]", "bond_dissociation_enthalpy_kcal_per_mol": 94.7}
{"substituent": "formyl", "molecule": "CCC1CC(=O)N(C=O)C1", "product": "CCC1[CH]C(=O)N(C=O)C1 + [H]", "bond_dissociation_enthalpy_kcal_per_mol": 94.7}
{"substituent": "chloro", "molecule": "CCC1CC(=O)N(Cl)C1", "product": "CCC1[CH]C(=O)N(Cl)C1 + [H]", "bond_dissociation_enthalpy_kcal_per_mol": 95.4}
{"substituent": "ethynyl", "molecule": "C#CN1CC(CC)CC1=O", "product": "C#CN1CC(CC)[CH]C1=O + [H]", "bond_dissociation_enthalpy_kcal_per_mol": 95.0}
{"substituent": "nitro", "molecule": "CCC1CC(=O)N([N+](=O)[O-])C1", "product": "CCC1[CH]C(=O)N([N+](=O)[O-])C1 + [H]", "bond_dissociation_enthalpy_kcal_per_mol": 94.8}
{"substituent": "hydroxy", "molecule": "CCC1CC(=O)N(O)C1", "product": "CCC1[CH]C(=O)N(O)C1 + [H]", "bond_dissociation_enthalpy_kcal_per_mol": 94.8}
{"substituent": "dimethylamino", "molecule": "CCC1CC(=O)N(N(C)C)C1", "product": "CCC1[CH]C(=O)N(N(C)C)C1 + [H]", "bond_dissociation_enthalpy_kcal_per_mol": 95.2}
{"substituent": "methyl", "molecule": "CCC1CC(=O)N(C)C1", "product": "CCC1[CH]C(=O)N(C)C1 + [H]", "bond_dissociation_enthalpy_kcal_per_mol": 95.5}
{"substituent": "fluoro", "molecule": "CCC1CC(=O)N(F)C1", "product": "CCC1[CH]C(=O)N(F)C1 + [H]", "bond_dissociation_enthalpy_kcal_per_mol": 95.0}
{"substituent": "methoxy", "molecule": "CCC1CC(=O)N(OC)C1", "product": "CCC1[CH]C(=O)N(OC)C1 + [H]", "bond_dissociation_enthalpy_kcal_per_mol": 94.9}
{"substituent": "phenyl", "molecule": "CCC1CC(=O)N(c2ccccc2)C1", "product": "CCC1[CH]C(=O)N(c2ccccc2)C1 + [H]", "bond_dissociation_enthalpy_kcal_per_mol": 95.0}
{"substituent": "methylsulfonyl", "molecule": "CCC1CC(=O)N(S(C)(=O)=O)C1", "product": "CCC1[CH]C(=O)N(S(C)(=O)=O)C1 + [H]", "bond_dissociation_enthalpy_kcal_per_mol": 95.3}
{"substituent": "acetoxy", "molecule": "CCC1CC(=O)N(OC(C)=O)C1", "product": "CCC1[CH]C(=O)N(OC(C)=O)C1 + [H]", "bond_dissociation_enthalpy_kcal_per_mol": 95.5}
{"substituent": "trifluoromethyl", "molecule": "CCC1CC(=O)N(C(F)(F)F)C1", "product": "CCC1[CH]C(=O)N(C(F)(F)F)C1 + [H]", "bond_dissociation_enthalpy_kcal_per_mol": 95.3}
{"substituent": "cyclopropyl", "molecule": "CCC1CC(=O)N(C2CC2)C1", "product": "CCC1[CH]C(=O)N(C2CC2)C1 + [H]", "bond_dissociation_enthalpy_kcal_per_mol": 95.4}
{"substituent": "benzyl", "molecule": "CCC1CC(=O)N(Cc2ccccc2)C1", "product": "CCC1[CH]C(=O)N(Cc2ccccc2)C1 + [H]", "bond_dissociation_enthalpy_kcal_per_mol": 95.2}
{"substituent": "H", "molecule": "CCC1CNC(=O)C1", "product": "CCC1[CH]C(=O)NC1 + [H]", "bond_dissociation_enthalpy_kcal_per_mol": 95.9}
{"substituent": "carbamoyl", "molecule": "CCC1CC(=O)N(C(N)=O)C1", "product": "CCC1[CH]C(=O)N(C(N)=O)C1 + [H]", "bond_dissociation_enthalpy_kcal_per_mol": 94.6}
{"substituent": "amino", "molecule": "CCC1CC(=O)N(N)C1", "product": "CCC1[CH]C(=O)N(N)C1 + [H]", "bond_dissociation_enthalpy_kcal_per_mol": 95.1}
{"substituent": "aminomethyl", "molecule": "CCC1CC(=O)N(CN)C1", "product": "CCC1[CH]C(=O)N(CN)C1 + [H]", "bond_dissociation_enthalpy_kcal_per_mol": 95.9}
{"substituent": "bromo", "molecule": "CCC1CC(=O)N(Br)C1", "product": "CCC1[CH]C(=O)N(Br)C1 + [H]", "bond_dissociation_enthalpy_kcal_per_mol": 95.4}
{"substituent": "isopropyl", "molecule": "CCC1CC(=O)N(C(C)C)C1", "product": "CCC1[CH]C(=O)N(C(C)C)C1 + [H]", "bond_dissociation_enthalpy_kcal_per_mol": 95.4}
{"substituent": "acetyl", "molecule": "CCC1CC(=O)N(C(C)=O)C1", "product": "CCC1[CH]C(=O)N(C(C)=O)C1 + [H]", "bond_dissociation_enthalpy_kcal_per_mol": 94.6}
{"substituent": "methylthio", "molecule": "CCC1CC(=O)N(SC)C1", "product": "CCC1[CH]C(=O)N(SC)C1 + [H]", "bond_dissociation_enthalpy_kcal_per_mol": 95.2}

{"substituent": "acetamido", "molecule": "COC(=O)C(NC(C)=O)c1ccccc1", "product": "COC(=O)C(NC(C)=O)c1c[c]ccc1 + [H]", "bond_dissociation_enthalpy_kcal_per_mol": 112.8}
{"substituent": "4-fluorophenyl", "molecule": "COC(=O)C(c1ccccc1)c1ccc(F)cc1", "product": "COC(=O)C(c1c[c]ccc1)c1ccc(F)cc1 + [H]", "bond_dissociation_enthalpy_kcal_per_mol": 112.6}
{"substituent": "H", "molecule": "COC(=O)Cc1ccccc1", "product": "COC(=O)Cc1c[c]ccc1 + [H]", "bond_dissociation_enthalpy_kcal_per_mol": 112.7}
{"substituent": "acetoxy", "molecule": "COC(=O)C(OC(C)=O)c1ccccc1", "product": "COC(=O)C(OC(C)=O)c1c[c]ccc1 + [H]", "bond_dissociation_enthalpy_kcal_per_mol": 112.8}
{"substituent": "2-thienyl", "molecule": "COC(=O)C(c1ccccc1)c1cccs1", "product": "COC(=O)C(c1c[c]ccc1)c1cccs1 + [H]", "bond_dissociation_enthalpy_kcal_per_mol": 112.7}
{"substituent": "carboxy", "molecule": "COC(=O)C(C(=O)O)c1ccccc1", "product": "COC(=O)C(C(=O)O)c1c[c]ccc1 + [H]", "bond_dissociation_enthalpy_kcal_per_mol": 113.0}

{"substituent": "mercapto", "molecule": "NC(=O)c1cccc(NC(=O)CS)c1", "product": "[NH]c1cccc(C(N)=O)c1 + O=[C]CS", "bond_dissociation_enthalpy_kcal_per_mol": 85.9}
{"substituent": "cyclopropyl", "molecule": "NC(=O)c1cccc(NC(=O)CC2CC2)c1", "product": "[NH]c1cccc(C(N)=O)c1 + O=[C]CC1CC1", "bond_dissociation_enthalpy_kcal_per_mol": 85.3}
{"substituent": "acetyl", "molecule": "CC(=O)CC(=O)Nc1cccc(C(N)=O)c1", "product": "CC(=O)C[C]=O + [NH]c1cccc(C(N)=O)c1", "bond_dissociation_enthalpy_kcal_per_mol": 87.5}
{"substituent": "tert-butyl", "molecule": "CC(C)(C)CC(=O)Nc1cccc(C(N)=O)c1", "product": "CC(C)(C)C[C]=O + [NH]c1cccc(C(N)=O)c1", "bond_dissociation_enthalpy_kcal_per_mol": 83.9}
{"substituent": "amino", "molecule": "NCC(=O)Nc1cccc(C(N)=O)c1", "product": "NC[C]=O + [NH]c1cccc(C(N)=O)c1", "bond_dissociation_enthalpy_kcal_per_mol": 86.4}
{"substituent": "methylsulfonyl", "molecule": "CS(=O)(=O)CC(=O)Nc1cccc(C(N)=O)c1", "product": "CS(=O)(=O)C[C]=O + [NH]c1cccc(C(N)=O)c1", "bond_dissociation_enthalpy_kcal_per_mol": 89.3}
{"substituent": "ethyl", "molecule": "CCCC(=O)Nc1cccc(C(N)=O)c1", "product": "CCC[C]=O + [NH]c1cccc(C(N)=O)c1", "bond_dissociation_enthalpy_kcal_per_mol": 84.3}
{"substituent": "nitro", "molecule": "NC(=O)c1cccc(NC(=O)C[N+](=O)[O-])c1", "product": "[NH]c1cccc(C(N)=O)c1 + O=[C]C[N+](=O)[O-]", "bond_dissociation_enthalpy_kcal_per_mol": 87.2}
{"substituent": "methoxy", "molecule": "COCC(=O)Nc1cccc(C(N)=O)c1", "product": "COC[C]=O + [NH]c1cccc(C(N)=O)c1", "bond_dissociation_enthalpy_kcal_per_mol": 87.4}
{"substituent": "H", "molecule": "CC(=O)Nc1cccc(C(N)=O)c1", "product": "C[C]=O + [NH]c1cccc(C(N)=O)c1", "bond_dissociation_enthalpy_kcal_per_mol": 83.8}
{"substituent": "formyl", "molecule": "NC(=O)c1cccc(NC(=O)CC=O)c1", "product": "[NH]c1cccc(C(N)=O)c1 + O=[C]CC=O", "bond_dissociation_enthalpy_kcal_per_mol": 87.3}
{"substituent": "acetamido", "molecule": "CC(=O)NCC(=O)Nc1cccc(C(N)=O)c1", "product": "CC(=O)NC[C]=O + [NH]c1cccc(C(N)=O)c1", "bond_dissociation_enthalpy_kcal_per_mol": 88.6}
{"substituent": "trifluoromethyl", "molecule": "NC(=O)c1cccc(NC(=O)CC(F)(F)F)c1", "product": "[NH]c1cccc(C(N)=O)c1 + O=[C]CC(F)(F)F", "bond_dissociation_enthalpy_kcal_per_mol": 85.4}
{"substituent": "isopropyl", "molecule": "CC(C)CC(=O)Nc1cccc(C(N)=O)c1", "product": "CC(C)C[C]=O + [NH]c1cccc(C(N)=O)c1", "bond_dissociation_enthalpy_kcal_per_mol": 84.5}
{"substituent": "methylthio", "molecule": "CSCC(=O)Nc1cccc(C(N)=O)c1", "product": "CSC[C]=O + [NH]c1cccc(C(N)=O)c1", "bond_dissociation_enthalpy_kcal_per_mol": 86.6}
{"substituent": "acetoxy", "molecule": "CC(=O)OCC(=O)Nc1cccc(C(N)=O)c1", "product": "CC(=O)OC[C]=O + [NH]c1cccc(C(N)=O)c1", "bond_dissociation_enthalpy_kcal_per_mol": 85.9}
{"substituent": "chloro", "molecule": "NC(=O)c1cccc(NC(=O)CCl)c1", "product": "[NH]c1cccc(C(N)=O)c1 + O=[C]CCl", "bond_dissociation_enthalpy_kcal_per_mol": 86.3}
{"substituent": "methoxycarbonyl", "molecule": "COC(=O)CC(=O)Nc1cccc(C(N)=O)c1", "product": "COC(=O)C[C]=O + [NH]c1cccc(C(N)=O)c1", "bond_dissociation_enthalpy_kcal_per_mol": 88.2}
{"substituent": "hydroxymethyl", "molecule": "NC(=O)c1cccc(NC(=O)CCO)c1", "product": "[NH]c1cccc(C(N)=O)c1 + O=[C]CCO", "bond_dissociation_enthalpy_kcal_per_mol": 85.6}
{"substituent": "dimethylamino", "molecule": "CN(C)CC(=O)Nc1cccc(C(N)=O)c1", "product": "CN(C)C[C]=O + [NH]c1cccc(C(N)=O)c1", "bond_dissociation_enthalpy_kcal_per_mol": 86.8}
{"substituent": "ethynyl", "molecule": "C#CCC(=O)Nc1cccc(C(N)=O)c1", "product": "C#CC[C]=O + [NH]c1cccc(C(N)=O)c1", "bond_dissociation_enthalpy_kcal_per_mol": 87.6}
{"substituent": "carboxy", "molecule": "NC(=O)c1cccc(NC(=O)CC(=O)O)c1", "product": "[NH]c1cccc(C(N)=O)c1 + O=[C]CC(=O)O", "bond_dissociation_enthalpy_kcal_per_mol": 88.1}
{"substituent": "fluoro", "molecule": "NC(=O)c1cccc(NC(=O)CF)c1", "product": "[NH]c1cccc(C(N)=O)c1 + O=[C]CF", "bond_dissociation_enthalpy_kcal_per_mol": 87.8}
{"substituent": "carbamoyl", "molecule": "NC(=O)CC(=O)Nc1cccc(C(N)=O)c1", "product": "NC(=O)C[C]=O + [NH]c1cccc(C(N)=O)c1", "bond_dissociation_enthalpy_kcal_per_mol": 89.2}
{"substituent": "bromo", "molecule": "NC(=O)c1cccc(NC(=O)CBr)c1", "product": "[NH]c1cccc(C(N)=O)c1 + O=[C]CBr", "bond_dissociation_enthalpy_kcal_per_mol": 85.1}
{"substituent": "hydroxy", "molecule": "NC(=O)c1cccc(NC(=O)CO)c1", "product": "[NH]c1cccc(C(N)=O)c1 + O=[C]CO", "bond_dissociation_enthalpy_kcal_per_mol": 86.3}
{"substituent": "aminomethyl", "molecule": "NCCC(=O)Nc1cccc(C(N)=O)c1", "product": "NCC[C]=O + [NH]c1cccc(C(N)=O)c1", "bond_dissociation_enthalpy_kcal_per_mol": 86.7}
{"substituent": "vinyl", "molecule": "C=CCC(=O)Nc1cccc(C(N)=O)c1", "product": "C=CC[C]=O + [NH]c1cccc(C(N)=O)c1", "bond_dissociation_enthalpy_kcal_per_mol": 85.4}
{"substituent": "methyl", "molecule": "CCC(=O)Nc1cccc(C(N)=O)c1", "product": "CC[C]=O + [NH]c1cccc(C(N)=O)c1", "bond_dissociation_enthalpy_kcal_per_mol": 83.9}
{"substituent": "cyano", "molecule": "N#CCC(=O)Nc1cccc(C(N)=O)c1", "product": "N#CC[C]=O + [NH]c1cccc(C(N)=O)c1", "bond_dissociation_enthalpy_kcal_per_mol": 87.8}